**Heats of reaction (calculated, isolated molecules, 298.15 K, machine-learned potential, ±3 kJ/mol)**

| reaction | type | reaction enthalpy (kJ/mol) | Gibbs energy of reaction (kJ/mol) |
| --- | --- | --- | --- |
| CSC(N)=Cc1nnn(C(F)(F)F)n1 + water (O) → CSC(N)C(O)c1nnn(C(F)(F)F)n1 | addition of water to the C=C bond | 9.4 | 58.4 |
| CSC(N)=Cc1nnn(C(F)(F)F)n1 + hydrogen bromide (Br) → CSC(N)(Br)Cc1nnn(C(F)(F)F)n1 | addition of hydrogen bromide to the C=C bond | -36.0 | 12.2 |
| CSC(N)=Cc1nnn(C(F)(F)F)n1 + bromine (BrBr) → CSC(N)(Br)C(Br)c1nnn(C(F)(F)F)n1 | addition of bromine to the C=C bond | -62.8 | -11.7 |
| CSC(N)=Cc1nnn(C(F)(F)F)n1 + hydrogen chloride (Cl) → CSC(N)C(Cl)c1nnn(C(F)(F)F)n1 | addition of hydrogen chloride to the C=C bond | -1.3 | 45.3 |
| CS(=O)(=O)CS(=O)(=O)NCO + chlorine (ClCl) → CS(=O)(=O)CS(=O)(=O)NC(O)Cl + hydrogen chloride (Cl) | chlorination of a saturated carbon | -118.6 | -116.2 |
| CS(=O)(=O)CS(=O)(=O)NCO → CS(=O)(=O)CS(=O)(=O)NC=O + hydrogen ([H][H]) | loss of hydrogen from the alcohol | 51.9 | 13.9 |
| CS(=O)(=O)CS(=O)(=O)NCO + chlorine (ClCl) → O=S(=O)(CCl)CS(=O)(=O)NCO + hydrogen chloride (Cl) | chlorination of a saturated carbon | -92.5 | -89.8 |
| CC(=O)CCC(N)(O)OC(C)=O + methane (C) → CC(=O)OC(C)(N)O + 2-butanone (CCC(C)=O) | exchange of groups with methane | 16.3 | 2.2 |
| CC(=O)CCC(N)(O)OC(C)=O + hydroxylamine (NO) → CC(=O)OC(N)(O)CCC(C)=NO + water (O) | oxime formation | -38.7 | -30.8 |
| CC(=O)CCC(N)(O)OC(C)=O + water (O) → CC(=O)CCC(N)(O)O + acetic acid (CC(=O)O) | hydrolysis of the C(=O)-O bond | 3.9 | -5.6 |
| CC(=O)CCC(N)(O)OC(C)=O → CC(=O)CC=C(N)OC(C)=O + water (O) | loss of water | 87.9 | 35.8 |
| N#CC1CCC(CN)CC1 + methane (C) → hydrogen cyanide (C#N) + CC1CCC(CN)CC1 | exchange of groups with methane | 41.6 | 40.6 |
| N#CC1CCC(CN)CC1 + chlorine (ClCl) → N#CC1CCC(C(N)Cl)CC1 + hydrogen chloride (Cl) | chlorination of a saturated carbon | -149.9 | -145.5 |
| N#CC1CCC(CN)CC1 + chlorine (ClCl) → N#CC1CCC(CN)C(Cl)C1 + hydrogen chloride (Cl) | chlorination of a saturated carbon | -133.5 | -129.6 |
| N#CC1CCC(CN)CC1 + water (O) → NCC1CCC(C(N)=O)CC1 | addition of water to the C≡N bond | -68.0 | -23.1 |
| OCCn1cnnc1O → C=Cn1cnnc1O + water (O) | loss of water | 35.9 | -10.8 |
| OCCn1cnnc1O + nitric acid (O[N+](=O)[O-]) → O=[N+]([O-])c1nnc(O)n1CCO + water (O) | nitration of the aromatic ring with nitric acid | -93.7 | -84.3 |
| OCCn1cnnc1O + chlorine (ClCl) → OCCn1c(O)nnc1Cl + hydrogen chloride (Cl) | chlorination of the aromatic ring | -108.4 | -106.1 |
| OCCn1cnnc1O + chlorine (ClCl) → OCC(Cl)n1cnnc1O + hydrogen chloride (Cl) | chlorination of a saturated carbon | -117.7 | -113.2 |